# Conformers (calculated, isolated molecules, atoms numbered as in the SMILES, hydrogens last, ±0.1 kcal/mol)

## C1C[C@H]2SSC[C@@H]12

conformer,shape,relative energy (kcal/mol)
1,differs in other angles,0.00
2,differs in other angles,2.67

15
C1C[C@H]2SSC[C@@H]12 conformer 1, 0.00 kcal/mol
C 0.058 0.712 -1.102
C -1.357 0.196 -0.757
C -0.945 0.063 0.727
S -0.944 -1.591 1.449
S 0.654 -2.191 0.298
C 1.510 -0.618 0.596
C 0.510 0.505 0.363
H 0.093 1.750 -1.425
H 0.596 0.095 -1.820
H -1.598 -0.761 -1.213
H -2.171 0.896 -0.934
H -1.472 0.712 1.424
H 1.878 -0.613 1.620
H 2.350 -0.564 -0.098
H 0.840 1.408 0.873

15
C1C[C@H]2SSC[C@@H]12 conformer 2, 2.67 kcal/mol
C 0.516 1.046 -0.594
C 0.780 -0.199 -1.467
C -0.097 -1.033 -0.506
S 0.857 -1.872 0.783
S -0.558 -1.437 2.209
C -0.680 0.287 1.649
C -0.634 0.285 0.117
H 0.246 1.961 -1.115
H 1.338 1.252 0.089
H 1.812 -0.519 -1.588
H 0.314 -0.125 -2.448
H -0.828 -1.715 -0.933
H -1.613 0.686 2.045
H 0.155 0.850 2.062
H -1.608 0.532 -0.303

## C=C/C=N/C1CC1

conformer,shape,relative energy (kcal/mol)
1,C1-C2-C3-N4 -180°; C3-N4-C5-C6 146°,0.00
2,C1-C2-C3-N4 0°; C3-N4-C5-C6 146°,2.78
3,C1-C2-C3-N4 180°; C3-N4-C5-C6 -36°,3.37
4,C1-C2-C3-N4 0°; C3-N4-C5-C6 -36°,6.29

16
C=C/C=N/C1CC1 conformer 1, 0.00 kcal/mol
C -1.112 -1.035 3.129
C -0.826 -1.220 1.837
C -0.302 -0.154 0.997
N -0.037 -0.351 -0.235
C 0.465 0.750 -0.977
C 1.462 0.425 -2.056
C 0.063 0.813 -2.426
H -0.958 -0.073 3.601
H -1.503 -1.832 3.743
H -0.976 -2.178 1.356
H -0.149 0.822 1.472
H 0.588 1.691 -0.447
H 1.733 -0.614 -2.149
H 2.254 1.137 -2.230
H -0.598 0.031 -2.763
H -0.103 1.789 -2.853

16
C=C/C=N/C1CC1 conformer 2, 2.78 kcal/mol
C 1.556 0.251 -2.575
C 1.944 -0.473 -1.521
C 1.176 -0.584 -0.275
N 0.061 0.010 -0.104
C -0.589 -0.174 1.143
C -1.372 1.000 1.666
C -2.093 -0.192 1.115
H 0.627 0.803 -2.548
H 2.160 0.299 -3.469
H 2.877 -1.022 -1.556
H 1.609 -1.208 0.514
H -0.092 -0.810 1.870
H -1.378 1.155 2.734
H -1.345 1.892 1.061
H -2.595 -0.853 1.804
H -2.546 -0.093 0.141

16
C=C/C=N/C1CC1 conformer 3, 3.37 kcal/mol
C 2.973 -1.044 -0.379
C 1.978 -0.430 -1.028
C 0.699 -0.141 -0.396
N -0.228 0.447 -1.044
C -1.479 0.725 -0.409
C -2.091 -0.222 0.591
C -1.565 1.104 1.047
H 2.858 -1.353 0.652
H 3.917 -1.252 -0.859
H 2.080 -0.117 -2.058
H 0.598 -0.458 0.649
H -2.165 1.226 -1.073
H -1.514 -1.103 0.832
H -3.159 -0.369 0.555
H -0.633 1.114 1.595
H -2.269 1.872 1.326

16
C=C/C=N/C1CC1 conformer 4, 6.29 kcal/mol
C 0.753 0.313 -3.010
C -0.346 0.133 -2.272
C -0.340 0.018 -0.807
N 0.738 0.091 -0.133
C 0.703 -0.019 1.292
C -0.433 0.548 2.104
C -0.262 -0.936 1.998
H 1.723 0.380 -2.538
H 0.694 0.395 -4.085
H -1.315 0.067 -2.751
H -1.318 -0.130 -0.339
H 1.686 0.063 1.727
H -0.191 1.032 3.038
H -1.239 1.002 1.547
H 0.099 -1.478 2.859
H -0.954 -1.479 1.370

## C=C/C=N\C1CC1

conformer,shape,relative energy (kcal/mol)
1,C1-C2-C3-N4 179°; C3-N4-C5-C6 -147°,0.00
2,C1-C2-C3-N4 44°; C3-N4-C5-C6 -135°,3.27
3,C1-C2-C3-N4 -180°; C3-N4-C5-C6 -37°,5.49

16
C=C/C=N\C1CC1 conformer 1, 0.00 kcal/mol
C 1.347 2.940 -0.273
C 0.682 1.780 -0.306
C 1.069 0.668 0.564
N 0.538 -0.489 0.682
C -0.596 -0.856 -0.088
C -1.558 -1.790 0.600
C -0.661 -2.309 -0.479
H 1.073 3.769 -0.908
H 2.186 3.081 0.397
H -0.151 1.662 -0.983
H 1.932 0.863 1.198
H -1.024 -0.147 -0.785
H -2.608 -1.669 0.383
H -1.311 -2.047 1.618
H 0.180 -2.915 -0.181
H -1.094 -2.542 -1.440

16
C=C/C=N\C1CC1 conformer 2, 3.27 kcal/mol
C -1.597 -1.554 0.862
C -0.491 -1.427 1.599
C 0.846 -1.075 1.079
N 1.185 -0.179 0.235
C 0.222 0.712 -0.314
C 0.314 0.924 -1.803
C 0.782 1.994 -0.864
H -2.528 -1.868 1.311
H -1.591 -1.373 -0.203
H -0.529 -1.672 2.655
H 1.664 -1.668 1.484
H -0.763 0.752 0.132
H -0.609 1.077 -2.341
H 1.068 0.349 -2.317
H 0.180 2.883 -0.761
H 1.847 2.126 -0.755

16
C=C/C=N\C1CC1 conformer 3, 5.49 kcal/mol
C 0.266 0.154 -2.786
C 0.125 0.089 -1.458
C 1.226 -0.424 -0.630
N 1.351 -0.593 0.628
C 0.370 -0.299 1.617
C -0.563 0.886 1.569
C -1.114 -0.503 1.438
H 1.184 -0.166 -3.262
H -0.523 0.523 -3.423
H -0.800 0.413 -1.007
H 2.097 -0.713 -1.220
H 0.740 -0.539 2.602
H -0.519 1.513 0.693
H -0.730 1.414 2.495
H -1.655 -0.917 2.275
H -1.453 -0.838 0.470

## O=C(Cc1ccc(Cl)c(C(F)F)c1Br)c1nnsn1

conformer,shape,relative energy (kcal/mol)
1,O1-C2-C3-C4 18°; C2-C3-C4-C5 -104°; C7-C9-C10-F11 120°; O1-C2-C15-N16 178°,0.00
2,O1-C2-C3-C4 10°; C2-C3-C4-C5 -103°; C7-C9-C10-F11 -59°; O1-C2-C15-N16 180°,0.09
3,O1-C2-C3-C4 -121°; C2-C3-C4-C5 -105°; C7-C9-C10-F11 -59°; O1-C2-C15-N16 -153°,0.65
4,O1-C2-C3-C4 -143°; C2-C3-C4-C5 -116°; C7-C9-C10-F11 119°; O1-C2-C15-N16 -145°,0.74
5,O1-C2-C3-C4 -127°; C2-C3-C4-C5 -107°; C7-C9-C10-F11 120°; O1-C2-C15-N16 -151°,0.77